# Conformers (calculated, gas phase, atoms numbered as in the SMILES, hydrogens last, ±0.004 eV)

## CC(=O)CCCCP(C)C

conformer	shape	ΔE (eV)
1	C1-C2-C4-C5 -168°; C2-C4-C5-C6 71°; C4-C5-C6-C7 -179°; C5-C6-C7-P8 -178°; C6-C7-P8-C9 -175°	0.000
2	C1-C2-C4-C5 169°; C2-C4-C5-C6 -62°; C4-C5-C6-C7 -58°; C5-C6-C7-P8 85°; C6-C7-P8-C9 70°	0.015
3	C1-C2-C4-C5 -179°; C2-C4-C5-C6 -180°; C4-C5-C6-C7 -179°; C5-C6-C7-P8 178°; C6-C7-P8-C9 177°	0.017
4	C1-C2-C4-C5 -69°; C2-C4-C5-C6 -52°; C4-C5-C6-C7 -59°; C5-C6-C7-P8 -177°; C6-C7-P8-C9 -73°	0.032

## CC(=O)CCCCc1ccc(N)cc1

conformer	shape	ΔE (eV)
1	C1-C2-C4-C5 -53°; C2-C4-C5-C6 -62°; C4-C5-C6-C7 171°; C5-C6-C7-C8 -64°; C6-C7-C8-C9 -70°	0.000
2	C1-C2-C4-C5 -164°; C2-C4-C5-C6 87°; C4-C5-C6-C7 -64°; C5-C6-C7-C8 78°; C6-C7-C8-C9 -140°	0.001
3	C1-C2-C4-C5 -168°; C2-C4-C5-C6 72°; C4-C5-C6-C7 -178°; C5-C6-C7-C8 -61°; C6-C7-C8-C9 107°	0.003
4	C1-C2-C4-C5 -168°; C2-C4-C5-C6 71°; C4-C5-C6-C7 -178°; C5-C6-C7-C8 179°; C6-C7-C8-C9 -87°	0.010
5	C1-C2-C4-C5 180°; C2-C4-C5-C6 178°; C4-C5-C6-C7 179°; C5-C6-C7-C8 -65°; C6-C7-C8-C9 -78°	0.016

## CC(=O)CCCF

conformer	shape	ΔE (eV)
1	C1-C2-C4-C5 -172°; C2-C4-C5-C6 70°; C4-C5-C6-F7 60°	0.000
2	C1-C2-C4-C5 176°; C2-C4-C5-C6 179°; C4-C5-C6-F7 60°	0.026
3	C1-C2-C4-C5 -180°; C2-C4-C5-C6 72°; C4-C5-C6-F7 175°	0.060
4	C1-C2-C4-C5 -134°; C2-C4-C5-C6 81°; C4-C5-C6-F7 -54°	0.074

## CC(=O)CCCP(C)C

conformer	shape	ΔE (eV)
1	C1-C2-C4-C5 153°; C2-C4-C5-C6 -85°; C4-C5-C6-P7 55°; C5-C6-P7-C8 176°	0.000
2	C1-C2-C4-C5 -169°; C2-C4-C5-C6 71°; C4-C5-C6-P7 -178°; C5-C6-P7-C8 73°	0.025
3	C1-C2-C4-C5 -169°; C2-C4-C5-C6 68°; C4-C5-C6-P7 64°; C5-C6-P7-C8 78°	0.027
4	C1-C2-C4-C5 180°; C2-C4-C5-C6 179°; C4-C5-C6-P7 65°; C5-C6-P7-C8 176°	0.045
5	C1-C2-C4-C5 -176°; C2-C4-C5-C6 -179°; C4-C5-C6-P7 -176°; C5-C6-P7-C8 -175°	0.051

## CC(=O)CCCc1ccc(C)cc1

conformer	shape	ΔE (eV)
1	C1-C2-C4-C5 -165°; C2-C4-C5-C6 63°; C4-C5-C6-C7 53°; C5-C6-C7-C8 -104°	0.000
2	C1-C2-C4-C5 -137°; C2-C4-C5-C6 91°; C4-C5-C6-C7 -51°; C5-C6-C7-C8 -60°	0.029
3	C1-C2-C4-C5 169°; C2-C4-C5-C6 -71°; C4-C5-C6-C7 176°; C5-C6-C7-C8 -81°	0.033
4	C1-C2-C4-C5 179°; C2-C4-C5-C6 180°; C4-C5-C6-C7 61°; C5-C6-C7-C8 69°	0.033
5	C1-C2-C4-C5 -82°; C2-C4-C5-C6 -65°; C4-C5-C6-C7 -66°; C5-C6-C7-C8 -83°	0.051

## CC(=O)NCCCC(C)(C)C

conformer	shape	ΔE (eV)
1	C1-C2-N4-C5 -176°; C2-N4-C5-C6 80°; N4-C5-C6-C7 -178°; C5-C6-C7-C8 179°; C6-C7-C8-C9 179°	0.000
2	C1-C2-N4-C5 179°; C2-N4-C5-C6 -83°; N4-C5-C6-C7 -64°; C5-C6-C7-C8 -179°; C6-C7-C8-C9 -180°	0.003
3	C1-C2-N4-C5 -179°; C2-N4-C5-C6 -103°; N4-C5-C6-C7 66°; C5-C6-C7-C8 -178°; C6-C7-C8-C9 -58°	0.007
4	C1-C2-N4-C5 -177°; C2-N4-C5-C6 -162°; N4-C5-C6-C7 -179°; C5-C6-C7-C8 -180°; C6-C7-C8-C9 -180°	0.035
5	C1-C2-N4-C5 177°; C2-N4-C5-C6 -78°; N4-C5-C6-C7 175°; C5-C6-C7-C8 -96°; C6-C7-C8-C9 -66°	0.043